**Reaction thermochemistry (calculated, gas phase, 298.15 K, ±0.7 kcal/mol)**

reaction: type, reaction enthalpy (kcal/mol)
- Nc1c[nH]c2c([N+](=O)[O-])c(F)ccc12 + O -> Nc1c[nH]c2cc(F)ccc12 + O[N+](=O)[O-]: reverse of the nitration of the aromatic ring with nitric acid, 27.1
- Nc1c(Cl)[nH]c2cc(F)ccc12 + Cl -> Nc1c[nH]c2cc(F)ccc12 + ClCl: reverse of the chlorination of the aromatic ring, 28.6
- Nc1c[nH]c2cc(F)cc([N+](=O)[O-])c12 + O -> Nc1c[nH]c2cc(F)ccc12 + O[N+](=O)[O-]: reverse of the nitration of the aromatic ring with nitric acid, 29.0
- Nc1c[nH]c2cc(F)c(Cl)cc12 + Cl -> Nc1c[nH]c2cc(F)ccc12 + ClCl: reverse of the chlorination of the aromatic ring, 26.6
- CNC(=O)CC(C)O[N+](=O)[O-] + O -> CC(CC(=O)O)O[N+](=O)[O-] + CN: reverse of the condensation of the acid with methylamine, 6.9
- COC(=O)CC(C)O[N+](=O)[O-] + O -> CC(CC(=O)O)O[N+](=O)[O-] + CO: reverse of the esterification with methanol, 5.1
- CC(O)CC(=O)O + O[N+](=O)[O-] -> CC(CC(=O)O)O[N+](=O)[O-] + O: reverse of the hydrolysis of the nitrate, -2.7
- CC + O=C(O)CCO[N+](=O)[O-] -> CC(CC(=O)O)O[N+](=O)[O-] + C: reverse of the exchange of groups with methane, -6.8
- O=C(O)CC(CCl)O[N+](=O)[O-] + Cl -> CC(CC(=O)O)O[N+](=O)[O-] + ClCl: reverse of the chlorination of a saturated carbon, 26.1
- CC(O[N+](=O)[O-])C(Cl)C(=O)O + Cl -> CC(CC(=O)O)O[N+](=O)[O-] + ClCl: reverse of the chlorination of a saturated carbon, 22.8
- CCC(=O)O + CCO[N+](=O)[O-] -> CC(CC(=O)O)O[N+](=O)[O-] + C: reverse of the exchange of groups with methane, -4.6
- CC(C)O[N+](=O)[O-] + O=C=O -> CC(CC(=O)O)O[N+](=O)[O-]: reverse of the loss of carbon dioxide, 8.1